## Acidities of Nc1cc(C=O)oc1C(=O)O (computed, isolated molecules, 298.15 K, from a machine-learned potential, ±0.5 kcal/mol)

ion formed: atom; deprotonation enthalpy (kcal/mol)
Nc1cc(C=O)oc1C(=O)[O-]: O; 329.8
[NH-]c1cc(C=O)oc1C(=O)O: N; 339.1